# Proton affinities (calculated, isolated molecules, 298.15 K, from a machine-learned potential, ±3 kJ/mol)

## NC(=O)CC(=O)Nc1cccc(O)c1

ion formed,atom,proton affinity (kJ/mol)
NC(=O)CC(=[OH+])Nc1cccc(O)c1,O,917
NC(=O)CC(=O)Nc1cccc([OH2+])c1,O,776

## NC(=O)CC(=O)Nc1cccc([N+](=O)[O-])c1

ion formed,atom,proton affinity (kJ/mol)
NC(=O)CC(=[OH+])Nc1cccc([N+](=O)[O-])c1,O,889
NC(=[OH+])CC(=O)Nc1cccc([N+](=O)[O-])c1,O,888